Calculated reaction energies (gas phase, 298.15 K, ±0.03 eV):

reaction: reaction enthalpy (eV) | ΔG (eV)
- CS(=O)(=O)CNc1cccc(CN)c1 + O[N+](=O)[O-] (nitric acid) ⇌ CS(=O)(=O)CNc1cc(CN)ccc1[N+](=O)[O-] + O (water): -1.350 | -1.268
- CS(=O)(=O)CNc1cccc(CN)c1 + ClCl (chlorine) ⇌ CS(=O)(=O)C(Cl)Nc1cccc(CN)c1 + Cl (hydrogen chloride): -1.195 | -1.174
- C(=CC1CC1)C=Nc1ccncc1 + Br (hydrogen bromide) ⇌ BrC(C=Nc1ccncc1)CC1CC1: -0.508 | -0.018
- C(=CC1CC1)C=Nc1ccncc1 + O[N+](=O)[O-] (nitric acid) ⇌ O=[N+]([O-])c1cnccc1N=CC=CC1CC1 + O (water): -1.121 | -1.049
- CCCC(=O)NCC(F)(F)F + ClCl (chlorine) ⇌ CCC(Cl)C(=O)NCC(F)(F)F + Cl (hydrogen chloride): -1.301 | -1.259
- CCCC(=O)NCC(F)(F)F + C (methane) ⇌ CC(F)(F)F + CCCC(=O)NC: 0.052 | -0.060
- NC(Cl)C(=O)NCF + O (water) ⇌ NC(O)C(=O)NCF + Cl (hydrogen chloride): -0.072 | -0.025
- NC(Cl)C(=O)NCF + C (methane) ⇌ CC(N)Cl + O=CNCF: 0.201 | 0.121
- C1CCC2NCNC2C1 + ClCl (chlorine) ⇌ ClC1NC2CCCCC2N1 + Cl (hydrogen chloride): -1.725 | -1.715
- C1CCC2NCNC2C1 + ClCl (chlorine) ⇌ ClC12CCCCC1NCN2 + Cl (hydrogen chloride): -1.724 | -1.697
- N#CC(N)(CO)C(F)(F)F + C (methane) ⇌ CC#N (acetonitrile) + NC(CO)C(F)(F)F: -0.194 | -0.256
- N#CC(N)(CO)C(F)(F)F + O (water) ⇌ NC(=O)C(N)(CO)C(F)(F)F: -1.031 | -0.515
- C=CC(CO)SC#N + Br (hydrogen bromide) ⇌ CC(Br)C(CO)SC#N: -0.769 | -0.302
- C=CC(CO)SC#N + Br (hydrogen bromide) ⇌ N#CSC(CO)CCBr: -0.692 | -0.212
- CCOC(=O)COC + O (water) ⇌ CCO (ethanol) + COCC(=O)O: 0.210 | 0.143
- CCOC(=O)COC + C (methane) ⇌ CC (ethane) + COCC(=O)OC: 0.242 | 0.204
- O=Cc1ccc(O)cn1 + OO (hydrogen peroxide) ⇌ O=C(O)c1ccc(O)cn1 + O (water): -3.797 | -3.726
- FC(F)N1CCCC1 + ClCl (chlorine) ⇌ FC(F)N1CCCC1Cl + Cl (hydrogen chloride): -1.471 | -1.438
- FC(F)N1CCCC1 + ClCl (chlorine) ⇌ FC(F)N1CCC(Cl)C1 + Cl (hydrogen chloride): -1.281 | -1.248